**Calculated enthalpies of isomers (gas phase, 298.15 K, ±0.2 kcal/mol)**

C5H6N2O2

isomer: ΔH relative to the lowest isomer listed (kcal/mol)
N#C[C@@H]1C[C@@H]1NC(=O)O: 0.0
N#C[C@@H]1C[C@H]1NC(=O)O: 0.2

C13H15N3O3

O=[N+]([O-])[C@@]12CCC[C@@H]1c1ccc(/C=N/O)cc1CN2: 0.0
O=[N+]([O-])[C@@]12CCC[C@@H]1c1ccc(/C=N\O)cc1CN2: 2.0
O=[N+]([O-])[C@@]12CCC[C@H]1c1ccc(/C=N/O)cc1CN2: 5.6
O=[N+]([O-])[C@@]12CCC[C@H]1c1ccc(/C=N\O)cc1CN2: 7.7